Bonds broken and formed (calculated, gas phase, 298.15 K, bond dissociation enthalpies in kcal/mol, ±0.5 kcal/mol)

CC(O)(O)CC1CC1 + CCl -> CO + CC(O)(Cl)CC1CC1
Broken: O-C in CC(O)(O)CC1CC1 100.1, C-Cl in CCl 83.6
Formed: O-C in CO 91.8, C-Cl in CC(O)(Cl)CC1CC1 84.5
ΔH = 183.7 - 176.3 = 7.4 kcal/mol

CC(=S)CCl + BrBr -> CBr + S=C(Br)CCl
Broken: C-C in CC(=S)CCl 86.6, Br-Br in BrBr 46.0
Formed: C-Br in CBr 70.2, C-Br in S=C(Br)CCl 64.0
ΔH = 132.6 - 134.2 = -1.6 kcal/mol